# Reaction thermochemistry, computed (isolated molecules, 298.15 K, machine-learned potential, ±0.7 kcal/mol)

reaction: type | ΔH (kcal/mol) | ΔG (kcal/mol) | log10 K
- C=Cc1ccc([SiH3])cc1 + BrBr (bromine) -> [SiH3]c1ccc(C(Br)CBr)cc1: addition of bromine to the C=C bond | -26.3 | -14.7 | 10.8
- C=CN(C)Cc1ccc(N)cc1 + Cl (hydrogen chloride) -> CC(Cl)N(C)Cc1ccc(N)cc1: addition of hydrogen chloride to the C=C bond | -17.7 | -6.8 | 5.0
- N#Cc1ccnc(-c2ccccc2)c1 + O[N+](=O)[O-] (nitric acid) -> N#Cc1ccnc(-c2ccccc2)c1[N+](=O)[O-] + O (water): nitration of the aromatic ring with nitric acid | -18.7 | -17.4 | 12.7
- CC(=O)Nc1sccc1C=NO + ClCl (chlorine) -> CC(=O)Nc1sc(Cl)cc1C=NO + Cl (hydrogen chloride): chlorination of the aromatic ring | -25.4 | -25.0 | 18.3